**Reaction enthalpies from bond strengths, calculated (isolated molecules, 298.15 K, bond dissociation enthalpies in kJ/mol, from a machine-learned potential, ±2 kJ/mol)**

COCBCC=O + chloromethane, CCl -> acetaldehyde, CC=O + COCBCCl: ΔH 1 kJ/mol
  broken: C-C in COCBCC=O 321, C-Cl in chloromethane, CCl 350
  formed: C-C in acetaldehyde, CC=O 353, C-Cl in COCBCCl 317